# Conformers (calculated, gas phase, atoms numbered as in the SMILES, hydrogens last, from a machine-learned potential, ±0.1 kcal/mol)

## N#C/C=C\OCC(F)(F)F

| conformer | shape | energy above the lowest (kcal/mol) |
| --- | --- | --- |
| 1 | C3-C4-O5-C6 1°; C4-O5-C6-C7 179°; O5-C6-C7-F8 -61° | 0.00 |
| 2 | C3-C4-O5-C6 176°; C4-O5-C6-C7 -85°; O5-C6-C7-F8 -179° | 0.29 |
| 3 | C3-C4-O5-C6 -4°; C4-O5-C6-C7 -92°; O5-C6-C7-F8 -179° | 1.32 |
| 4 | C3-C4-O5-C6 175°; C4-O5-C6-C7 172°; O5-C6-C7-F8 60° | 1.57 |

## N#C/C=C/OCCCl

| conformer | shape | energy above the lowest (kcal/mol) |
| --- | --- | --- |
| 1 | C3-C4-O5-C6 0°; C4-O5-C6-C7 -179°; O5-C6-C7-Cl8 180° | 0.00 |
| 2 | C3-C4-O5-C6 0°; C4-O5-C6-C7 -179°; O5-C6-C7-Cl8 69° | 0.36 |
| 3 | C3-C4-O5-C6 0°; C4-O5-C6-C7 -82°; O5-C6-C7-Cl8 180° | 1.02 |
| 4 | C3-C4-O5-C6 -175°; C4-O5-C6-C7 95°; O5-C6-C7-Cl8 -69° | 1.37 |
| 5 | C3-C4-O5-C6 180°; C4-O5-C6-C7 -179°; O5-C6-C7-Cl8 180° | 1.74 |

## N#C/C=C\OCCCl

| conformer | shape | energy above the lowest (kcal/mol) |
| --- | --- | --- |
| 1 | C3-C4-O5-C6 3°; C4-O5-C6-C7 177°; O5-C6-C7-Cl8 -68° | 0.00 |
| 2 | C3-C4-O5-C6 173°; C4-O5-C6-C7 -95°; O5-C6-C7-Cl8 69° | 0.12 |
| 3 | C3-C4-O5-C6 -3°; C4-O5-C6-C7 -78°; O5-C6-C7-Cl8 -66° | 0.16 |
| 4 | C3-C4-O5-C6 0°; C4-O5-C6-C7 180°; O5-C6-C7-Cl8 180° | 0.45 |
| 5 | C3-C4-O5-C6 176°; C4-O5-C6-C7 174°; O5-C6-C7-Cl8 179° | 0.58 |